Enthalpies of homolysis (calculated, gas phase, 298.15 K, from a machine-learned potential, ±0.5 kcal/mol):

COC(=O)c1coc(C(C)(C)C)n1:

bond,radicals formed,enthalpy of homolysis (kcal/mol)
C-C,COC(=O)c1coc([C](C)C)n1 + [CH3],75.3
C-O,[CH3] + CC(C)(C)c1nc(C([O])=O)co1,88.3
C-H,[CH2]OC(=O)c1coc(C(C)(C)C)n1 + [H],99.2
C-O,C[O] + CC(C)(C)c1nc([C]=O)co1,100.2
C-H,[CH2]C(C)(C)c1nc(C(=O)OC)co1 + [H],102.9
C-C,COC(=O)c1co[c]n1 + C[C](C)C,111.1
C-C,CO[C]=O + CC(C)(C)c1n[c]co1,112.3
C-H,COC(=O)c1[c]oc(C(C)(C)C)n1 + [H],122.0

COC(=O)c1coc(C(C)=O)n1:

bond,radicals formed,enthalpy of homolysis (kcal/mol)
C-O,[CH3] + CC(=O)c1nc(C([O])=O)co1,89.4
C-C,COC(=O)c1coc([C]=O)n1 + [CH3],89.7
C-H,[CH2]C(=O)c1nc(C(=O)OC)co1 + [H],95.7
C-H,[CH2]OC(=O)c1coc(C(C)=O)n1 + [H],99.8
C-O,C[O] + CC(=O)c1nc([C]=O)co1,101.0
C-C,COC(=O)c1co[c]n1 + C[C]=O,103.5
C-C,CO[C]=O + CC(=O)c1n[c]co1,111.9
C-H,COC(=O)c1[c]oc(C(C)=O)n1 + [H],122.5

COC(=O)c1coc(C(N)=O)n1:

bond,radicals formed,enthalpy of homolysis (kcal/mol)
C-O,[CH3] + NC(=O)c1nc(C([O])=O)co1,89.4
C-H,[CH2]OC(=O)c1coc(C(N)=O)n1 + [H],99.6
C-O,C[O] + NC(=O)c1nc([C]=O)co1,101.0
C-N,COC(=O)c1coc([C]=O)n1 + [NH2],104.3
C-C,COC(=O)c1co[c]n1 + N[C]=O,107.7
C-C,CO[C]=O + NC(=O)c1n[c]co1,112.1
N-H,COC(=O)c1coc(C([NH])=O)n1 + [H],116.2
C-H,COC(=O)c1[c]oc(C(N)=O)n1 + [H],122.7

COC(=O)c1coc(C=O)n1:

bond,radicals formed,enthalpy of homolysis (kcal/mol)
C-O,[CH3] + [O]C(=O)c1coc(C=O)n1,89.8
C-H,COC(=O)c1coc([C]=O)n1 + [H],93.4
C-H,[CH2]OC(=O)c1coc(C=O)n1 + [H],99.5
C-O,C[O] + O=[C]c1coc(C=O)n1,101.3
C-C,COC(=O)c1co[c]n1 + [CH]=O,102.4
C-C,CO[C]=O + O=Cc1n[c]co1,111.7
C-H,COC(=O)c1[c]oc(C=O)n1 + [H],122.6

COC(=O)c1coc(CN)n1:

bond,radicals formed,enthalpy of homolysis (kcal/mol)
C-N,[CH2]c1nc(C(=O)OC)co1 + [NH2],74.3
C-H,COC(=O)c1coc([CH]N)n1 + [H],79.1
C-O,[CH3] + NCc1nc(C([O])=O)co1,88.6
C-H,[CH2]OC(=O)c1coc(CN)n1 + [H],99.2
C-O,C[O] + NCc1nc([C]=O)co1,100.9
N-H,COC(=O)c1coc(C[NH])n1 + [H],101.2
C-C,COC(=O)c1co[c]n1 + [CH2]N,106.0
C-C,CO[C]=O + NCc1n[c]co1,112.2
C-H,COC(=O)c1[c]oc(CN)n1 + [H],122.0

COC(=O)c1coc(F)n1:

bond,radicals formed,enthalpy of homolysis (kcal/mol)
C-O,[CH3] + [O]C(=O)c1coc(F)n1,89.6
C-H,[CH2]OC(=O)c1coc(F)n1 + [H],99.5
C-O,C[O] + O=[C]c1coc(F)n1,101.0
C-C,CO[C]=O + Fc1n[c]co1,112.2
C-H,COC(=O)c1[c]oc(F)n1 + [H],123.5
C-F,COC(=O)c1co[c]n1 + [F],131.3